A relaxed molecule, calculated positions (bohr). Atoms in the order of the SMILES, hydrogens last

CC(=O)OC[C@@H](Br)C(=O)O

atom  x (bohr)  y (bohr)  z (bohr)
C1    2.787     -4.474    -0.184
C2    1.699     -2.324    1.296
O3    0.825     -2.447    3.387
O4    1.805     -0.148    -0.052
C5    0.778     2.028     1.189
C6    -2.072    2.007     0.912
Br7   -3.408    5.073     2.421
C8    -2.924    1.863     -1.807
O9    -4.451    0.371     -2.576
O10   -1.746    3.563     -3.277
H11   1.674     -4.754    -1.890
H12   2.758     -6.172    0.961
H13   4.708     -4.027    -0.756
H14   1.284     2.021     3.178
H15   1.589     3.649     0.230
H16   -2.914    0.444     1.933
H17   -2.394    3.328     -4.966

Bonds of each atom but hydrogen, with their lengths:
C1: C2 2.828, H11 2.056, H12 2.048, H13 2.054
C2: C1 2.828, O3 2.270, O4 2.562
O3: C2 2.270
O4: C2 2.562, C5 2.707
C5: O4 2.707, C6 2.864, H14 2.052, H15 2.051
C6: C5 2.864, Br7 3.669, C8 2.853, H16 2.048
Br7: C6 3.669
C8: C6 2.853, O9 2.269, O10 2.537
O9: C8 2.269
O10: C8 2.537, H17 1.824

Double bonds: C2=O3, C8=O9

C6 [C@@H]: H16, Br7, C8 clockwise seen from C5